Isomers, calculated (isolated molecules, 298.15 K)

C10H15OP (±0.9 kJ/mol)

isomer,enthalpy above the lowest of these (kJ/mol)
C=C[C@H](O/C=C/C#CC)P(C)C,3.0
C=C[C@H](O/C=C\C#CC)P(C)C,0.0

C5H10O2S2 (±0.8 kJ/mol)

isomer,enthalpy above the lowest of these (kJ/mol)
CSC/C=C\S(C)(=O)=O,6.1
CSC/C=C/S(C)(=O)=O,0.0

C5H12NPS (±0.8 kJ/mol)

isomer,enthalpy above the lowest of these (kJ/mol)
CP(C)[C@H]1SC[C@@H]1N,0.0
CP(C)[C@H]1SC[C@H]1N,1.3

C8H11NO3 (±2 kJ/mol)

isomer,enthalpy above the lowest of these (kJ/mol)
C=CCC(=O)O[C@H](C=C)C(N)=O,49.2
CC(=O)C/C=C/C(=O)CC(N)=O,0.0
C=C[C@H](C=O)C[C@H](C=C)[N+](=O)[O-],397.7
C=C/C=C(\CN)C(=O)OC(C)=O,63.6

C9H13N3O (±1 kJ/mol)

isomer,enthalpy above the lowest of these (kJ/mol)
C1C[C@H]2Cc3nnoc3C[C@@H]2CN1,0.0
C1C[C@H]2Cc3nnoc3C[C@H]2CN1,7.1

C10H14N4O2 (±1.1 kJ/mol)

isomer,enthalpy above the lowest of these (kJ/mol)
CO[C@H]1CC[C@H](/C=N\O)c2cnncc2N1,11.4
CO[C@H]1CC[C@H](/C=N/O)c2cnncc2N1,8.5
CO[C@H]1CC[C@@H](/C=N/O)c2cnncc2N1,0.0
CO[C@H]1CC[C@@H](/C=N\O)c2cnncc2N1,6.7

C10H16O3 (±2 kJ/mol)

isomer,enthalpy above the lowest of these (kJ/mol)
C=CO[C@H](/C=C\COC)CC(C)=O,250.9
CC(=O)O[C@H]1CC[C@H](C(C)C)C1=O,0.0
C=C(C)CC(=O)OC(=O)CC(C)C,30.0
COC(=O)C1(C=O)CCCCCC1,53.3
COC(=O)CC(=O)/C=C/C(C)(C)C,62.1
COC(=O)[C@H]1CCC[C@@H]2COC[C@@H]21,41.5
COCC(=O)/C=C/[C@H](O)C1CCC1,253.1
C=CCC(=O)OC(=O)CC(C)(C)C,38.9

C8H5NO2 (±2 kJ/mol)

isomer,enthalpy above the lowest of these (kJ/mol)
C#Cc1ccc(C(=O)O)nc1,0.0
C#Cc1cnccc1C(=O)O,25.0
C#Cc1cccc(C(=O)O)n1,2.9
C#Cc1ccc(C(=O)O)cn1,10.8
C#Cc1ccncc1C(=O)O,22.9